# Reaction energies (calculated, isolated molecules, 298.15 K, ±2 kJ/mol)

| reaction | ΔH (kJ/mol) | Gibbs energy of reaction (kJ/mol) | log10 K |
| --- | --- | --- | --- |
| CN(C)C1CC1(O)Cl + O (water) -> CN(C)C1CC1(O)O + Cl (hydrogen chloride) | -3 | -1 | 0.1 |
| CN(C)C1CC1(O)Cl + [H][H] (hydrogen) -> CC(C(O)Cl)N(C)C | -167 | -132 | 23.2 |
| CN(C)C1CC1(O)Cl -> CN(C)C1C=C1Cl + O (water) | 150 | 98 | -17.2 |
| CN(C)C1CC1(O)Cl + [H][H] (hydrogen) -> CN(C)CC(C)(O)Cl | -184 | -150 | 26.2 |
| CN(C)C1CC2CCCCC2C1 + ClCl (chlorine) -> CN(C)C1(Cl)CC2CCCCC2C1 + Cl (hydrogen chloride) | -157 | -155 | 27.1 |
| CN(C)C1CC2CCCCC2C1 + ClCl (chlorine) -> CN(C)C1CC2CCCCC2(Cl)C1 + Cl (hydrogen chloride) | -142 | -138 | 24.1 |